Geometry (calculated, gas phase, Å, at the energy minimum)

27
C8H16O3
O -0.986 -0.974 -1.410
C 1.835 -0.887 -1.104
H 2.159 -1.265 -0.133
C -1.100 1.227 -0.381
H -1.586 -1.235 -3.315
H 0.077 2.542 -1.580
C -0.336 -0.115 -0.514
C -1.201 -0.426 -2.701
H 1.406 0.120 1.626
C 0.379 -0.085 1.934
H -0.647 -1.062 3.569
H 0.488 2.565 0.115
H 2.701 -0.523 -1.649
H 1.364 -1.695 -1.664
C -0.352 -0.833 0.828
H 0.867 -1.834 3.111
H -0.095 0.887 2.095
C -0.350 2.512 -0.578
O 0.957 0.218 -0.963
H -1.940 0.377 -2.669
C 0.373 -0.870 3.237
H -1.400 -0.972 1.091
H 0.888 -0.330 4.030
O -2.276 1.193 -0.104
H -0.272 -0.053 -3.133
H 0.077 -1.826 0.686
H -1.031 3.344 -0.424
SMILES: CCCC(OC)(OC)C(C)=O

15
C4H8ClNS
H -0.044 -2.248 0.628
H -1.570 0.849 0.430
H -0.325 -1.636 2.106
C 0.809 -0.410 0.918
S -0.891 -0.444 -2.584
H 1.789 -0.728 1.286
H 0.542 0.497 1.461
C 0.942 -0.101 -0.570
Cl -0.320 2.761 -0.140
H -2.074 1.543 -1.135
C -1.230 1.263 -0.517
C -0.368 0.251 -1.216
N -0.252 -1.393 1.128
H 1.623 0.745 -0.692
H 1.368 -0.950 -1.103
SMILES: NCCC(=S)CCl

21
C8H11OP
C -0.320 -2.138 -0.673
C -1.225 0.363 0.370
H -1.320 0.897 1.319
H 0.894 1.923 1.054
C 0.852 1.681 -0.002
P -0.943 -1.433 0.901
C 0.635 -1.235 1.808
H -3.431 0.244 0.385
C 2.796 2.654 -1.487
H 0.461 -0.705 2.744
C -0.152 0.933 -0.481
H -0.103 -3.193 -0.511
C 1.897 2.201 -0.818
O -2.732 0.353 -1.497
H -1.094 -2.066 -1.437
C -2.572 0.336 -0.300
H 1.385 -0.705 1.221
H -0.199 0.709 -1.539
H 3.580 3.047 -2.083
H 1.010 -2.229 2.052
H 0.582 -1.639 -1.025
SMILES: C#C/C=C/[C@@H](C=O)P(C)C